**Electron affinities of radicals, computed (isolated molecules, 298.15 K, ±3 kJ/mol)**

radical: anion; electron affinity (kJ/mol)
COC(=O)[CH]C(=O)c1cccc(C#N)c1: COC(=O)[CH-]C(=O)c1cccc(C#N)c1; 317